Reaction enthalpies from bond strengths (computed, isolated molecules, 298.15 K, bond dissociation enthalpies in kcal/mol, from a machine-learned potential, ±0.5 kcal/mol)

CSC(C)CF + [H][H] (hydrogen) → C (methane) + CSCCF: ΔH -10.3 kcal/mol
  broken: C-C in CSC(C)CF 82.6, H-H in [H][H] (hydrogen) 104.1
  formed: C-H in C (methane) 104.7, C-H in CSCCF 92.3

CSC(C)COC(C)=O + Cl (hydrogen chloride) → CC(=O)OCC(C)SCCl + [H][H] (hydrogen): ΔH 16.4 kcal/mol
  broken: C-H in CSC(C)COC(C)=O 93.5, Cl-H in Cl (hydrogen chloride) 103.0
  formed: C-Cl in CC(=O)OCC(C)SCCl 76.0, H-H in [H][H] (hydrogen) 104.1